Proton affinities (computed, gas phase, 298.15 K, ±0.4 kcal/mol)

C=CB(O)O

{"ion_formed": "C=CB(O)[OH2+]", "atom": "O", "proton_affinity_kcal_per_mol": 180.8}

C=CC#N

{"ion_formed": "C=CC#[NH+]", "atom": "N", "proton_affinity_kcal_per_mol": 187.1}

C=CC(=O)O

{"ion_formed": "C=CC(O)=[OH+]", "atom": "O", "proton_affinity_kcal_per_mol": 191.2}